Distorted molecules, calculated positions (Å), displacements from the relaxed shape (Å), forces (eV/Å, ±0.009) and work on the way back, half of force times distance (eV). Atoms in the order of the SMILES, hydrogens last

O=C(O)N(C(=O)O)c1ccncc1

atom  x (Å)   y (Å)   z (Å)   dx (Å)  dy (Å)  dz (Å)  Fx (eV/Å)  Fy (eV/Å)  Fz (eV/Å)  work (eV)
O1    -0.217  2.013   -2.461  -0.023  -0.027  0.005   0.386      2.313      -1.153     0.039
C2    -0.361  1.126   -1.695  -0.014  0.039   0.029   -0.395     -3.543     1.071      0.051
O3    -1.139  0.062   -1.992  0.016   -0.007  0.028   0.114      0.208      0.627      -0.009
N4    0.284   0.907   -0.480  0.016   -0.021  0.031   -0.841     1.177      -2.186     0.053
C5    1.134   1.869   0.023   -0.031  -0.029  -0.028  1.906      0.560      2.232      0.069
O6    1.663   1.655   1.105   0.007   -0.043  -0.016  -0.600     0.663      -1.468     0.005
O7    1.363   2.972   -0.695  -0.018  0.003   -0.010  -0.217     -0.481     0.086      -0.001
C8    0.045   -0.244  0.293   0.021   0.002   0.010   -1.318     0.610      0.846      0.009
C9    0.647   -1.418  0.003   -0.018  0.017   0.017   1.894      -1.629     -1.591     0.044
C10   0.388   -2.537  0.793   -0.001  0.001   0.008   0.146      -0.176     -0.376     0.002
N11   -0.466  -2.506  1.811   -0.017  0.006   -0.011  0.708      -0.822     0.182      0.009
C12   -1.008  -1.345  2.098   0.037   0.004   0.004   -1.601     1.066      0.425      0.027
C13   -0.859  -0.181  1.348   -0.013  0.006   -0.010  0.332      0.246      0.483      0.004
H14   -1.530  0.251   -2.844  0.010   -0.027  0.036   -0.163     0.082      -0.357     0.008
H15   0.890   2.941   -1.559  0.025   0.039   -0.039  0.085      -0.135     0.450      0.010
H16   1.349   -1.516  -0.879  -0.008  -0.013  -0.039  -0.886     0.239      1.230      0.022
H17   0.889   -3.489  0.582   0.022   -0.002  0.001   -0.316     0.403      0.076      0.004
H18   -1.712  -1.317  2.941   0.003   0.026   -0.003  0.394      -0.138     -0.277     0.001
H19   -1.361  0.754   1.647   -0.017  0.021   0.026   0.372      -0.640     -0.301     0.014

Sum of the work: 0.360 eV. Energy above the relaxed shape: 0.356 eV

C=C[C@H](Cc1ccccc1)[S@@](C)=O

atom  x (Å)   y (Å)   z (Å)   dx (Å)  dy (Å)  dz (Å)  Fx (eV/Å)  Fy (eV/Å)  Fz (eV/Å)  work (eV)
C1    -0.195  1.265   3.407   -0.008  -0.024  -0.002  0.761      0.158      -0.761     0.004
C2    -0.830  0.681   2.393   -0.002  -0.002  -0.017  0.883      0.023      -0.133     0.000
C3    -0.170  0.265   1.117   0.006   0.006   -0.023  -0.114     -0.057     0.338      0.004
C4    -0.823  0.962   -0.063  -0.014  -0.004  0.007   0.134      -0.157     -1.001     0.004
C5    -0.163  0.638   -1.392  -0.004  0.026   -0.012  -0.202     -0.673     0.414      0.011
C6    1.052   1.189   -1.786  0.016   -0.030  -0.023  -0.180     1.739      2.019      0.051
C7    1.664   0.851   -2.948  0.004   -0.021  0.007   1.130      0.198      -1.189     0.004
C8    1.090   -0.076  -3.790  -0.003  0.018   -0.008  -0.249     -0.967     -0.855     0.005
C9    -0.089  -0.697  -3.403  0.011   0.006   0.006   -0.514     -0.516     -0.325     0.005
C10   -0.705  -0.355  -2.195  0.017   -0.003  0.021   -0.067     -0.060     -0.534     0.006
S11   -0.358  -1.552  0.850   0.016   -0.006  -0.005  -0.888     0.129      0.274      0.008
C12   0.263   -2.073  2.440   0.007   0.042   0.005   0.462      -2.325     -0.844     0.049
O13   -1.836  -1.825  0.896   0.002   -0.021  0.043   0.704      0.168      -0.201     0.005
H14   0.859   1.537   3.351   -0.012  0.031   0.000   -0.183     -0.248     -0.028     0.003
H15   -0.705  1.577   4.276   0.004   -0.015  -0.030  -0.548     0.206      0.806      0.015
H16   -1.874  0.491   2.456   0.015   0.019   -0.029  -0.753     -0.220     0.040      0.008
H17   0.910   0.448   1.135   0.007   0.013   -0.031  -0.092     -0.001     0.022      0.001
H18   -0.769  2.023   0.087   -0.034  -0.018  -0.020  0.061      0.649      0.276      0.010
H19   -1.885  0.705   -0.105  -0.017  -0.002  -0.012  0.134      -0.105     0.052      0.001
H20   1.497   1.994   -1.154  0.019   0.018   -0.028  -0.306     -0.752     -0.481     0.003
H21   2.591   1.337   -3.240  0.008   -0.019  0.002   -0.121     -0.062     0.103      0.000
H22   1.531   -0.375  -4.753  -0.044  -0.010  -0.044  -0.048     0.356      0.597      0.014
H23   -0.547  -1.456  -4.063  -0.001  -0.002  -0.016  0.297      0.517      0.521      0.005
H24   -1.620  -0.845  -1.897  0.024   -0.009  0.023   -0.080     -0.050     0.024      0.000
H25   -0.364  -1.740  3.235   0.002   -0.009  -0.005  -0.374     0.316      0.472      0.003
H26   0.231   -3.217  2.363   0.017   -0.016  -0.041  0.045      1.597      0.268      0.018
H27   1.299   -1.771  2.545   0.012   0.013   -0.004  0.109      0.139      0.124      -0.001

Sum of the work: 0.236 eV. Energy above the relaxed shape: 0.237 eV

C=C[C@H](OC/C=C\OC(C)=O)B(O)O

atom  x (Å)   y (Å)   z (Å)   dx (Å)  dy (Å)  dz (Å)  Fx (eV/Å)  Fy (eV/Å)  Fz (eV/Å)  work (eV)
C1    1.815   0.061   0.663   0.000   0.000   0.000   0.059      0.001      0.050      0.000
C2    0.989   1.072   0.382   0.000   0.000   0.000   -0.006     0.048      0.016      0.000
C3    -0.260  1.358   1.159   0.000   0.000   0.000   0.257      -0.116     0.055      0.000
O4    -1.377  1.748   0.361   0.000   0.000   0.000   0.079      0.053      0.070      0.000
C5    -1.924  0.705   -0.441  0.000   0.000   0.000   0.056      -0.039     0.031      0.000
C6    -1.211  0.563   -1.747  0.000   0.000   0.000   -0.010     0.014      0.002      0.000
C7    -0.511  -0.499  -2.130  0.000   0.000   0.000   0.020      -0.008     -0.016     0.000
O8    -0.417  -1.603  -1.309  0.000   0.000   0.000   -0.015     -0.004     0.021      0.000
C9    0.549   -2.516  -1.616  0.000   0.000   0.000   0.008      -0.001     -0.022     0.000
C10   0.517   -3.646  -0.637  0.000   0.000   0.000   -0.026     0.007      -0.009     0.000
O11   1.300   -2.400  -2.543  0.000   0.000   0.000   0.004      0.000      0.009      0.000
B12   -0.036  2.529   2.228   0.000   0.000   0.000   -3.517     0.574      -1.650     0.000
O13   -0.993  3.465   2.407   0.000   0.000   0.000   -1.666     0.233      -0.927     0.000
O14   0.889   2.790   3.070   -0.195  0.197   0.078   8.262      -4.760     0.527      1.254
H15   2.750   -0.068  0.136   0.000   0.000   0.000   -0.008     0.003      0.013      0.000
H16   1.564   -0.668  1.424   0.000   0.000   0.000   -0.007     -0.008     -0.012     0.000
H17   1.249   1.787   -0.391  0.000   0.000   0.000   -0.012     -0.003     0.006      0.000
H18   -0.523  0.450   1.723   0.000   0.000   0.000   0.000      0.003      0.004      0.000
H19   -2.961  0.988   -0.614  0.000   0.000   0.000   -0.019     0.011      0.005      0.000
H20   -1.909  -0.236  0.113   0.000   0.000   0.000   -0.005     0.003      -0.009     0.000
H21   -1.253  1.398   -2.433  0.000   0.000   0.000   0.001      0.007      -0.010     0.000
H22   0.025   -0.578  -3.062  0.000   0.000   0.000   -0.005     -0.001     -0.001     0.000
H23   -0.464  -4.116  -0.652  0.000   0.000   0.000   0.008      0.003      0.005      0.000
H24   1.283   -4.367  -0.894  0.000   0.000   0.000   0.014      -0.012     -0.005     0.000
H25   0.684   -3.260  0.367   0.000   0.000   0.000   0.000      0.003      0.018      0.000
H26   -1.704  3.310   1.778   0.000   0.000   0.000   -0.147     0.141      0.026      0.000
H27   1.731   1.934   2.732   0.000   0.000   0.000   -3.325     3.850      1.806      0.000

Sum of the work: 1.254 eV. Energy above the relaxed shape: 1.604 eV

CCC(=O)C(=O)C(F)F

atom  x (Å)   y (Å)   z (Å)   dx (Å)  dy (Å)  dz (Å)  Fx (eV/Å)  Fy (eV/Å)  Fz (eV/Å)  work (eV)
C1    2.366   0.443   -0.563  -0.016  -0.012  -0.008  0.134      0.213      0.142      0.003
C2    0.939   0.131   -0.912  -0.012  -0.005  0.028   -0.689     0.496      -1.778     0.022
C3    0.011   0.150   0.261   -0.008  -0.008  0.028   0.550      -0.067     -0.279     0.006
O4    0.349   0.390   1.399   0.010   -0.004  0.023   -0.176     0.007      0.068      0.000
C5    -1.445  -0.126  -0.029  0.018   -0.028  0.025   -1.400     0.640      -2.521     0.053
O6    -1.922  0.014   -1.172  0.018   -0.015  -0.022  1.097      -0.431     2.817      0.018
C7    -2.286  -0.517  1.191   0.012   -0.013  0.024   -0.910     -0.711     -2.248     0.028
F8    -3.588  -0.612  0.808   0.002   -0.013  -0.012  0.435      0.177      0.293      0.002
F9    -1.878  -1.757  1.514   -0.014  -0.022  -0.033  0.199      -0.171     0.590      0.009
H10   3.027   0.377   -1.419  -0.003  -0.020  0.007   -0.079     -0.045     -0.192     0.000
H11   2.425   1.449   -0.174  -0.032  -0.007  -0.039  0.162      0.218      0.189      0.007
H12   2.733   -0.235  0.196   -0.013  0.007   0.000   0.071      -0.093     0.194      0.001
H13   0.513   0.842   -1.712  -0.042  0.013   -0.028  0.566      -0.891     1.232      0.035
H14   0.860   -0.848  -1.410  -0.001  0.004   -0.010  -0.133     0.138      0.258      0.001
H15   -2.203  0.179   1.975   -0.013  0.001   -0.031  0.173      0.520      1.234      0.020

Sum of the work: 0.205 eV. Energy above the relaxed shape: 0.211 eV

NC(=O)[C@H]1C(=O)OC[C@H]1B(O)O

atom  x (Å)   y (Å)   z (Å)   dx (Å)  dy (Å)  dz (Å)  Fx (eV/Å)  Fy (eV/Å)  Fz (eV/Å)  work (eV)
N1    0.992   -2.336  -1.097  0.021   -0.036  0.005   -0.040     1.380      -0.279     0.026
C2    0.605   -1.354  -0.262  0.021   -0.012  -0.023  -0.955     0.119      2.543      0.040
O3    0.255   -1.556  0.931   0.014   -0.001  0.018   0.648      0.334      -2.401     0.017
C4    0.610   0.117   -0.799  -0.015  0.035   -0.011  1.091      -2.276     -0.115     0.047
C5    -0.176  0.134   -2.093  0.014   -0.019  -0.022  -0.934     1.303      1.420      0.035
O6    0.108   -0.300  -3.159  -0.008  0.000   -0.017  0.432      -0.604     -0.938     -0.006
O7    -1.346  0.764   -1.833  0.006   -0.010  0.002   0.040      -0.291     -0.473     -0.001
C8    -1.486  1.053   -0.429  0.003   -0.004  -0.010  0.123      -0.568     0.263      0.000
C9    -0.063  1.039   0.151   0.009   -0.025  0.007   -0.483     1.591      -0.598     0.024
B10   0.052   0.698   1.669   -0.008  -0.010  -0.014  0.942      -0.233     0.285      0.005
O11   1.338   0.735   2.180   0.016   -0.039  -0.031  -0.570     0.160      -0.511     0.000
O12   -1.082  0.644   2.414   0.010   0.034   0.001   -0.201     -0.102     0.351      0.003
H13   0.845   -3.270  -0.796  -0.038  -0.011  0.021   -0.007     -0.529     -0.008     -0.003
H14   1.055   -2.076  -2.074  0.003   0.002   0.007   0.021      -0.449     0.110      0.000
H15   1.657   0.311   -0.990  -0.003  -0.017  0.024   0.198      0.299      -0.156     0.005
H16   -1.974  2.005   -0.367  0.030   -0.004  -0.035  -0.236     0.358      0.158      0.007
H17   -2.112  0.270   0.029   -0.012  -0.001  0.008   0.205      0.326      -0.204     0.002
H18   0.387   2.058   -0.004  0.019   0.008   0.020   -0.387     -0.771     0.147      0.005
H19   1.365   0.577   3.113   -0.023  0.046   -0.021  0.168      -0.127     0.590      0.011
H20   -0.949  0.406   3.336   0.021   -0.017  -0.007  -0.052     0.085      -0.184     0.001

Sum of the work: 0.217 eV. Energy above the relaxed shape: 0.222 eV